## Computed tautomeric equilibria (gas phase, 298.15 K, ±0.5 kcal/mol)

tautomer A                tautomer B                   ΔH (A to B) (kcal/mol)  ΔG (A to B) (kcal/mol)  B at equilibrium (%)
O=[N+]([O-])Oc1ccc(S)cc1  O=[N+]([O-])OC1=CCC(=S)C=C1  25.1                    25.4                    <1
O=[N+]([O-])c1ccc(S)cc1   O=[N+]([O-])C1=CCC(=S)C=C1   26.3                    26.3                    <1
OCCc1ccc(O)cc1            O=C1C=CC(CCO)=CC1            17.8                    17.1                    <1
OCc1ccc(O)cc1             O=C1C=CC(CO)=CC1             17.0                    16.6                    <1
Oc1ccc(-c2cccs2)cc1       O=C1C=CC(c2cccs2)=CC1        18.6                    17.9                    <1
Oc1ccc(Br)cc1             O=C1C=CC(Br)=CC1             18.3                    17.7                    <1
Oc1ccc(C(F)(F)F)cc1       O=C1C=CC(C(F)(F)F)=CC1       18.6                    17.9                    <1
Oc1ccc(C2CC2)cc1          O=C1C=CC(C2CC2)=CC1          17.5                    16.8                    <1